Bond dissociation enthalpies (computed, gas phase, 298.15 K, some bonds left out, ±2 kJ/mol):

FC(F)(F)C1CCCC(c2ccccc2)N1:

bond: radicals formed; bond dissociation enthalpy (kJ/mol)
- C-F: fluorine atom ([F]) + F[C](F)C1CCCC(c2ccccc2)N1; 534.0
- C-H: FC(F)(F)C1CCCC(c2cc[c]cc2)N1 + hydrogen atom ([H]); 472.2
- C-H: FC(F)(F)C1CCCC(c2[c]cccc2)N1 + hydrogen atom ([H]); 470.8
- C-H: FC(F)(F)C1CCCC(c2c[c]ccc2)N1 + hydrogen atom ([H]); 470.6
- C-H: FC(F)(F)C1[CH]CCC(c2ccccc2)N1 + hydrogen atom ([H]); 423.5
- C-H: FC(F)(F)C1CC[CH]C(c2ccccc2)N1 + hydrogen atom ([H]); 423.3
- C-H: FC(F)(F)C1C[CH]CC(c2ccccc2)N1 + hydrogen atom ([H]); 415.6
- C-C: FC(F)(F)C1CCC[CH]N1 + phenyl radical ([c]1ccccc1); 405.5
- N-H: FC(F)(F)C1CCCC(c2ccccc2)[N]1 + hydrogen atom ([H]); 403.6
- C-C: F[C](F)F + [CH]1CCCC(c2ccccc2)N1; 390.5
- C-H: FC(F)(F)[C]1CCCC(c2ccccc2)N1 + hydrogen atom ([H]); 378.7
- C-H: FC(F)(F)C1CCC[C](c2ccccc2)N1 + hydrogen atom ([H]); 349.3

FC(F)(F)C1CCCCN1:

- C-F: fluorine atom ([F]) + F[C](F)C1CCCCN1; 538.4
- C-H: FC(F)(F)C1[CH]CCCN1 + hydrogen atom ([H]); 424.9
- C-H: FC(F)(F)C1CC[CH]CN1 + hydrogen atom ([H]); 421.6
- C-H: FC(F)(F)C1C[CH]CCN1 + hydrogen atom ([H]); 418.1
- N-H: FC(F)(F)C1CCCC[N]1 + hydrogen atom ([H]); 401.5
- C-C: F[C](F)F + [CH]1CCCCN1; 390.5
- C-H: FC(F)(F)C1CCC[CH]N1 + hydrogen atom ([H]); 386.9
- C-H: FC(F)(F)[C]1CCCCN1 + hydrogen atom ([H]); 377.7

FC1CCCC(C(F)(F)F)N1:

- C-F: F[C](F)C1CCCC(F)N1 + fluorine atom ([F]); 534.3
- C-F: fluorine atom ([F]) + FC(F)(F)C1CCC[CH]N1; 480.2
- C-H: FC1[CH]CCC(C(F)(F)F)N1 + hydrogen atom ([H]); 423.0
- C-H: FC1CC[CH]C(C(F)(F)F)N1 + hydrogen atom ([H]); 422.9
- N-H: FC1CCCC(C(F)(F)F)[N]1 + hydrogen atom ([H]); 420.6
- C-H: FC1C[CH]CC(C(F)(F)F)N1 + hydrogen atom ([H]); 418.7
- C-H: F[C]1CCCC(C(F)(F)F)N1 + hydrogen atom ([H]); 411.7
- C-C: FC1CCC[CH]N1 + F[C](F)F; 395.2
- C-H: FC1CCC[C](C(F)(F)F)N1 + hydrogen atom ([H]); 387.4

FC1CCCC(C2CC2)N1:

- C-F: fluorine atom ([F]) + [CH]1CCCC(C2CC2)N1; 480.5
- C-H: FC1CCCC(C2[CH]C2)N1 + hydrogen atom ([H]); 456.1
- C-H: FC1CCCC([C]2CC2)N1 + hydrogen atom ([H]); 450.8
- C-H: FC1CC[CH]C(C2CC2)N1 + hydrogen atom ([H]); 421.5
- C-H: FC1[CH]CCC(C2CC2)N1 + hydrogen atom ([H]); 420.7
- N-H: FC1CCCC(C2CC2)[N]1 + hydrogen atom ([H]); 418.7
- C-H: FC1C[CH]CC(C2CC2)N1 + hydrogen atom ([H]); 416.6
- C-H: F[C]1CCCC(C2CC2)N1 + hydrogen atom ([H]); 407.8
- C-C: FC1CCC[CH]N1 + [CH]1CC1; 396.6
- C-H: FC1CCC[C](C2CC2)N1 + hydrogen atom ([H]); 386.5

FC1CCCC(F)N1:

- C-F: fluorine atom ([F]) + FC1CCC[CH]N1; 477.0
- N-H: FC1CCCC(F)[N]1 + hydrogen atom ([H]); 425.4
- C-H: FC1[CH]CCC(F)N1 + hydrogen atom ([H]); 422.0
- C-H: FC1C[CH]CC(F)N1 + hydrogen atom ([H]); 420.6
- C-H: F[C]1CCCC(F)N1 + hydrogen atom ([H]); 414.8

FC1CCCC(S)N1:

- C-F: fluorine atom ([F]) + SC1CCC[CH]N1; 479.3
- C-H: FC1[CH]CCC(S)N1 + hydrogen atom ([H]); 421.7
- N-H: FC1CCCC(S)[N]1 + hydrogen atom ([H]); 420.6
- C-H: FC1C[CH]CC(S)N1 + hydrogen atom ([H]); 416.8
- C-H: FC1CC[CH]C(S)N1 + hydrogen atom ([H]); 414.1
- C-H: F[C]1CCCC(S)N1 + hydrogen atom ([H]); 410.0
- C-H: FC1CCC[C](S)N1 + hydrogen atom ([H]); 377.6
- S-H: FC1CCCC([S])N1 + hydrogen atom ([H]); 369.3
- C-S: FC1CCC[CH]N1 + sulfanyl radical ([SH]); 294.6

N#CC1CCCC(Br)N1:

- C-C: [C]#N + BrC1CCC[CH]N1; 467.6
- C-H: N#CC1[CH]CCC(Br)N1 + hydrogen atom ([H]); 424.7
- N-H: N#CC1CCCC(Br)[N]1 + hydrogen atom ([H]); 422.3
- C-H: N#CC1C[CH]CC(Br)N1 + hydrogen atom ([H]); 418.5
- C-H: N#CC1CCC[C](Br)N1 + hydrogen atom ([H]); 404.8
- C-Br: N#CC1CCC[CH]N1 + bromine atom ([Br]); 289.6